Relaxed molecules, calculated positions (Å). Atoms in the order of the SMILES, hydrogens last

{"atoms": ["C", "C", "C", "C", "Cl", "C", "N", "O", "H", "H", "H", "H", "H", "H", "H", "H"],
 "positions": [[0.125, -0.57, -2.075], [0.078, -0.273, -0.609], [-0.917, -0.701, 0.179], [-1.002, -0.528, 1.654], [-2.053, 0.884, 2.073], [1.274, 0.478, -0.1], [1.018, 1.517, 0.735], [2.401, 0.173, -0.448], [1.04, -1.112, -2.307], [-0.735, -1.161, -2.381], [0.144, 0.354, -2.654], [-1.739, -1.238, -0.281], [-0.04, -0.331, 2.112], [-1.47, -1.384, 2.13], [0.08, 1.815, 0.935], [1.794, 2.078, 1.035]]}

Bonds of each atom but hydrogen, with their lengths:
C1: C2 1.497, H9 1.088, H10 1.087, H11 1.091
C2: C1 1.497, C3 1.339, C6 1.501
C3: C2 1.339, C4 1.488, H12 1.084
C4: C3 1.488, Cl5 1.809, H13 1.084, H14 1.086
Cl5: C4 1.809
C6: C2 1.501, N7 1.357, O8 1.218
N7: C6 1.357, H15 1.004, H16 1.003
O8: C6 1.218

Double bonds: C2=C3, C6=O8

C2=C3 Z: C6 and C4 on the same side

SMILES: C/C(=C/CCl)C(N)=O


{"atoms": ["C", "S", "O", "C", "C", "O", "C", "C", "C", "C", "C", "H", "H", "H", "H", "H", "H", "H", "H", "H", "H", "H", "H", "H", "H", "H", "H"],
 "positions": [[-0.738, 1.57, -2.437], [-1.992, 2.136, -1.289], [-3.284, 1.529, -1.737], [-1.478, 1.159, 0.158], [-1.385, -0.306, -0.13], [-2.512, -0.851, -0.677], [-0.338, -1.102, 0.122], [0.982, -0.783, 0.801], [1.772, -2.092, 0.885], [1.825, 0.218, 0.005], [0.773, -0.27, 2.23], [-0.981, 2.022, -3.395], [-0.767, 0.484, -2.502], [0.236, 1.913, -2.094], [-0.546, 1.582, 0.517], [-2.267, 1.364, 0.885], [-3.036, -0.146, -1.099], [-0.492, -2.138, -0.162], [1.961, -2.495, -0.111], [1.22, -2.84, 1.455], [2.732, -1.927, 1.375], [1.973, -0.133, -1.017], [2.805, 0.334, 0.472], [1.367, 1.206, -0.039], [0.243, 0.681, 2.254], [0.195, -0.989, 2.811], [1.737, -0.126, 2.723]]}

Bonds of each atom but hydrogen, with their lengths:
C1: S2 1.792, H12 1.087, H13 1.088, H14 1.088
S2: C1 1.792, O3 1.496, C4 1.820
O3: S2 1.496
C4: S2 1.820, C5 1.496, H15 1.085, H16 1.092
C5: C4 1.496, O6 1.366, C7 1.339
O6: C5 1.366, H17 0.975
C7: C5 1.339, C8 1.518, H18 1.085
C8: C7 1.518, C9 1.531, C10 1.532, C11 1.533
C9: C8 1.531, H19 1.091, H20 1.090, H21 1.090
C10: C8 1.532, H22 1.091, H23 1.092, H24 1.090
C11: C8 1.533, H25 1.089, H26 1.090, H27 1.092

Double bonds: S2=O3, C5=C7

C5=C7 E: O6 and C8 on opposite sides

SMILES: C[S@@](=O)C/C(O)=C\C(C)(C)C


{"atoms": ["C", "O", "C", "C", "N", "O", "O", "N", "C", "C", "O", "H", "H", "H", "H", "H", "H", "H", "H", "H", "H"],
 "positions": [[1.884, -0.423, -1.837], [0.571, -0.377, -1.281], [0.359, 0.245, -0.101], [1.483, 0.965, 0.579], [2.503, 0.026, 1.158], [2.194, -1.146, 1.285], [3.569, 0.524, 1.478], [-0.786, 0.276, 0.436], [-1.874, -0.413, -0.247], [-3.071, -0.433, 0.68], [-3.443, 0.876, 1.061], [2.563, -0.982, -1.198], [2.27, 0.577, -2.026], [1.777, -0.944, -2.783], [2.037, 1.64, -0.064], [1.077, 1.513, 1.423], [-2.124, 0.124, -1.165], [-1.582, -1.429, -0.523], [-3.93, -0.873, 0.178], [-2.838, -1.041, 1.559], [-2.64, 1.291, 1.389]]}

Bonds of each atom but hydrogen, with their lengths:
C1: O2 1.427, H12 1.087, H13 1.088, H14 1.085
O2: C1 1.427, C3 1.351
C3: O2 1.351, C4 1.498, N8 1.265
C4: C3 1.498, N5 1.502, H15 1.084, H16 1.085
N5: C4 1.502, O6 1.219, O7 1.219
O6: N5 1.219
O7: N5 1.219
N8: C3 1.265, C9 1.458
C9: N8 1.458, C10 1.514, H17 1.093, H18 1.093
C10: C9 1.514, O11 1.413, H19 1.088, H20 1.094
O11: C10 1.413, H21 0.962

Double bonds: C3=N8, N5=O6

C3=N8 Z: O2 and C9 on the same side

SMILES: CO/C(C[N+](=O)[O-])=N\CCO


{"atoms": ["F", "C", "N", "C", "C", "C", "C", "C", "C", "C", "C", "F", "F", "F", "C", "C", "H", "H", "H", "H", "H", "H", "H", "H", "H"],
 "positions": [[-1.148, 5.58, -1.402], [-0.74, 4.596, -0.534], [-0.35, 3.452, -1.294], [0.011, 2.393, -0.677], [0.126, 2.225, 0.773], [0.267, 1.046, 1.407], [0.212, -0.295, 0.808], [1.071, -1.287, 1.296], [1.061, -2.561, 0.756], [0.171, -2.868, -0.27], [0.153, -4.266, -0.815], [-0.342, -5.132, 0.08], [1.386, -4.689, -1.118], [-0.59, -4.371, -1.919], [-0.71, -1.906, -0.746], [-0.69, -0.626, -0.206], [0.099, 5.0, 0.039], [-1.581, 4.38, 0.128], [0.291, 1.546, -1.294], [0.16, 3.123, 1.376], [0.455, 1.069, 2.474], [1.76, -1.048, 2.094], [1.737, -3.318, 1.128], [-1.41, -2.155, -1.529], [-1.398, 0.11, -0.557]]}

Bonds of each atom but hydrogen, with their lengths:
F1: C2 1.374
C2: F1 1.374, N3 1.428, H17 1.093, H18 1.092
N3: C2 1.428, C4 1.278
C4: N3 1.278, C5 1.464, H19 1.085
C5: C4 1.464, C6 1.346, H20 1.082
C6: C5 1.346, C7 1.470, H21 1.084
C7: C6 1.470, C8 1.400, C16 1.397
C8: C7 1.400, C9 1.384, H22 1.081
C9: C8 1.384, C10 1.392, H23 1.081
C10: C9 1.392, C11 1.501, C15 1.389
C11: C10 1.501, F12 1.340, F13 1.338, F14 1.335
F12: C11 1.340
F13: C11 1.338
F14: C11 1.335
C15: C10 1.389, C16 1.389, H24 1.079
C16: C7 1.397, C15 1.389, H25 1.080

Double bonds: N3=C4, C5=C6
Aromatic bonds: C7:C8, C7:C16, C8:C9, C9:C10, C10:C15, C15:C16

N3=C4 Z: C2 and C5 on the same side
C5=C6 Z: C4 and C7 on the same side

SMILES: FC/N=C\C=C/c1ccc(C(F)(F)F)cc1


{"atoms": ["C", "C", "C", "C", "O", "Si", "C", "C", "C", "C", "O", "H", "H", "H", "H", "H", "H", "H", "H", "H", "H"],
 "positions": [[-0.113, -2.867, -0.182], [-0.957, -1.711, -0.459], [-1.634, -0.74, -0.692], [-2.406, 0.474, -0.967], [-1.592, 1.529, -1.457], [-0.555, 2.379, -0.514], [0.734, 1.327, 0.295], [1.95, 0.856, -0.109], [2.427, -0.015, 0.917], [1.469, -0.011, 1.877], [0.441, 0.793, 1.53], [-0.438, -3.733, -0.756], [0.92, -2.646, -0.447], [-0.142, -3.123, 0.875], [-3.155, 0.272, -1.731], [-2.932, 0.787, -0.061], [-1.303, 3.057, 0.563], [0.101, 3.325, -1.425], [2.441, 1.099, -1.035], [3.356, -0.557, 0.943], [1.384, -0.498, 2.831]]}

Bonds of each atom but hydrogen, with their lengths:
C1: C2 1.458, H12 1.089, H13 1.089, H14 1.088
C2: C1 1.458, C3 1.206
C3: C2 1.206, C4 1.465
C4: C3 1.465, O5 1.420, H15 1.089, H16 1.093
O5: C4 1.420, Si6 1.639
Si6: O5 1.639, C7 1.850, H17 1.476, H18 1.468
C7: Si6 1.850, C8 1.365, O11 1.377
C8: C7 1.365, C9 1.428, H19 1.076
C9: C8 1.428, C10 1.356, H20 1.076
C10: C9 1.356, O11 1.350, H21 1.074
O11: C7 1.377, C10 1.350

Triple bond: C2#C3
Aromatic bonds: C7:C8, C7:O11, C8:C9, C9:C10, C10:O11

SMILES: CC#CCO[SiH2]c1ccco1


{"atoms": ["C", "C", "C", "C", "C", "C", "C", "H", "H", "H", "H", "H", "H", "H", "H", "H", "H", "H", "H"],
 "positions": [[-0.343, -0.499, -3.145], [0.314, -0.615, -1.983], [-0.18, -0.059, -0.734], [0.416, -0.129, 0.468], [1.729, -0.812, 0.718], [-0.188, 0.481, 1.705], [-1.52, 1.191, 1.533], [0.049, -0.924, -4.057], [-1.287, 0.027, -3.203], [1.255, -1.15, -1.974], [-1.129, 0.458, -0.811], [2.446, -0.103, 1.136], [1.605, -1.606, 1.457], [2.166, -1.247, -0.174], [0.544, 1.177, 2.127], [-0.291, -0.312, 2.453], [-2.288, 0.512, 1.163], [-1.86, 1.589, 2.488], [-1.44, 2.022, 0.834]]}

Bonds of each atom but hydrogen, with their lengths:
C1: C2 1.340, H8 1.080, H9 1.082
C2: C1 1.340, C3 1.454, H10 1.082
C3: C2 1.454, C4 1.343, H11 1.083
C4: C3 1.343, C5 1.501, C6 1.506
C5: C4 1.501, H12 1.092, H13 1.092, H14 1.084
C6: C4 1.506, C7 1.519, H15 1.095, H16 1.095
C7: C6 1.519, H17 1.090, H18 1.089, H19 1.089

Double bonds: C1=C2, C3=C4

C3=C4 E: C2 and C6 on opposite sides

SMILES: C=C/C=C(\C)CC